Electron affinities of radicals, computed (isolated molecules, 298.15 K, from a machine-learned potential, ±0.5 kcal/mol)

{"radical": "CO[C](N)C(=O)NCC=O", "anion": "CO[C-](N)C(=O)NCC=O", "electron_affinity_kcal_per_mol": 27.5}
{"radical": "COC([NH])C(=O)NCC=O", "anion": "COC([NH-])C(=O)NCC=O", "electron_affinity_kcal_per_mol": 46.8}
{"radical": "COC(N)C(=O)[N]CC=O", "anion": "COC(N)C(=O)[N-]CC=O", "electron_affinity_kcal_per_mol": 79.3}
{"radical": "COC(N)C(=O)N[CH]C=O", "anion": "COC(N)C(=O)N[CH-]C=O", "electron_affinity_kcal_per_mol": 45.7}
{"radical": "CC=NC(=O)[CH][SiH3]", "anion": "CC=NC(=O)[CH-][SiH3]", "electron_affinity_kcal_per_mol": 57.6}
{"radical": "Cc1ccc(P[CH]C=O)cc1", "anion": "Cc1ccc(P[CH-]C=O)cc1", "electron_affinity_kcal_per_mol": 54.0}
{"radical": "C=N[CH]S(C)(=O)=O", "anion": "C=N[CH-]S(C)(=O)=O", "electron_affinity_kcal_per_mol": 50.8}
{"radical": "[CH2]S(=O)(=O)CN=C", "anion": "C=NCS([CH2-])(=O)=O", "electron_affinity_kcal_per_mol": 53.5}
{"radical": "Cc1ccc(C([O])C(O)CC2CO2)cc1", "anion": "Cc1ccc(C([O-])C(O)CC2CO2)cc1", "electron_affinity_kcal_per_mol": 62.8}
{"radical": "Cc1ccc(C(O)C([O])CC2CO2)cc1", "anion": "Cc1ccc(C(O)C([O-])CC2CO2)cc1", "electron_affinity_kcal_per_mol": 65.5}
{"radical": "C=Cc1ncn(C[O])n1", "anion": "C=Cc1ncn(C[O-])n1", "electron_affinity_kcal_per_mol": 71.5}
{"radical": "[C]#Cc1cccc(C(=O)OCCO)c1", "anion": "[C-]#Cc1cccc(C(=O)OCCO)c1", "electron_affinity_kcal_per_mol": 80.8}
{"radical": "C#Cc1cccc(C(=O)OCC[O])c1", "anion": "C#Cc1cccc(C(=O)OCC[O-])c1", "electron_affinity_kcal_per_mol": 52.2}